Calculated conformers (gas phase, atoms numbered as in the SMILES, hydrogens last, ±0.4 kJ/mol)

CCO[C@]12C[C@H](Br)C[C@@H](S)[C@@]1(C(=O)[C@@](O)(C#N)N(C)C)C2

conformer	shape	relative energy (kJ/mol)
1	C1-C2-O3-C4 157°; C2-O3-C4-C5 -86°; C8-C9-S10-H33 170°; C9-C11-C12-O13 -50°; C11-C12-C14-O15 -160°; hydrogen bond O15-H···O13 1.93 Å	0.0
2	C1-C2-O3-C4 168°; C2-O3-C4-C5 65°; C8-C9-S10-H33 -69°; C9-C11-C12-O13 -34°; C11-C12-C14-O15 46°; hydrogen bond O15-H···O3 1.74 Å	5.8
3	C1-C2-O3-C4 162°; C2-O3-C4-C5 -89°; C8-C9-S10-H33 66°; C9-C11-C12-O13 -50°; C11-C12-C14-O15 -159°; hydrogen bond O15-H···O13 1.96 Å	9.2
4	C1-C2-O3-C4 80°; C2-O3-C4-C5 60°; C8-C9-S10-H33 -153°; C9-C11-C12-O13 -21°; C11-C12-C14-O15 42°; hydrogen bond O15-H···O3 1.68 Å	15.3
5	C1-C2-O3-C4 -174°; C2-O3-C4-C5 -71°; C8-C9-S10-H33 173°; C9-C11-C12-O13 116°; C11-C12-C14-O15 -30°; hydrogen bond O15-H···O3 1.88 Å	17.2

C=CS[C@H](Br)C=C

conformer	shape	relative energy (kJ/mol)
1	C1-C2-S3-C4 142°; C2-S3-C4-Br5 64°; S3-C4-C6-C7 -120°	0.0
2	C1-C2-S3-C4 -178°; C2-S3-C4-Br5 -64°; S3-C4-C6-C7 -123°	1.2
3	C1-C2-S3-C4 145°; C2-S3-C4-Br5 -175°; S3-C4-C6-C7 -120°	1.3
4	C1-C2-S3-C4 -180°; C2-S3-C4-Br5 70°; S3-C4-C6-C7 123°	2.2

14
C=CS[C@H](Br)C=C conformer 1, 0.0 kJ/mol
C -1.268 2.347 0.963
C -0.648 1.196 1.220
S -1.363 -0.358 0.840
C 0.084 -1.275 0.300
Br 1.398 -1.516 1.755
C 0.778 -0.684 -0.873
C 0.927 -1.341 -2.022
H -2.206 2.379 0.426
H -0.848 3.280 1.309
H 0.291 1.158 1.760
H -0.272 -2.279 0.086
H 1.148 0.327 -0.754
H 0.560 -2.351 -2.143
H 1.418 -0.883 -2.867

14
C=CS[C@H](Br)C=C conformer 2, 1.2 kJ/mol
C 0.642 -3.221 0.402
C 0.182 -2.045 -0.023
S 0.902 -0.518 0.444
C -0.182 0.630 -0.400
Br -0.096 0.434 -2.366
C 0.205 2.021 -0.045
C -0.648 2.886 0.499
H 1.494 -3.299 1.063
H 0.166 -4.135 0.083
H -0.661 -1.975 -0.698
H -1.221 0.425 -0.159
H 1.231 2.297 -0.251
H -0.338 3.888 0.754
H -1.676 2.612 0.697

14
C=CS[C@H](Br)C=C conformer 3, 1.3 kJ/mol
C 1.416 -1.437 -2.040
C 0.920 -0.880 -0.934
S 1.550 0.621 -0.279
C 0.001 1.332 0.343
Br 0.470 3.110 0.993
C -0.603 0.540 1.442
C -1.818 -0.000 1.348
H 2.178 -0.948 -2.630
H 1.072 -2.410 -2.359
H 0.153 -1.371 -0.346
H -0.694 1.491 -0.476
H 0.014 0.399 2.320
H -2.428 0.144 0.466
H -2.231 -0.592 2.151

14
C=CS[C@H](Br)C=C conformer 4, 2.2 kJ/mol
C -0.279 -2.846 -0.049
C -0.303 -1.515 -0.123
S -1.478 -0.540 0.734
C -0.978 1.111 0.220
Br -1.368 1.450 -1.668
C 0.438 1.418 0.590
C 1.428 1.773 -0.224
H -0.987 -3.402 0.549
H 0.465 -3.402 -0.599
H 0.408 -0.964 -0.724
H -1.661 1.768 0.754
H 0.625 1.299 1.652
H 1.276 1.893 -1.287
H 2.415 1.957 0.174

CSC[C@H](O)CC(C)=O

conformer	shape	relative energy (kJ/mol)
1	C1-S2-C3-C4 75°; S2-C3-C4-O5 -173°; C3-C4-O5-H16 175°; C3-C4-C6-C7 -179°; C4-C6-C7-C8 173°; hydrogen bond O5-H···O9 2.09 Å	0.0
2	C1-S2-C3-C4 -74°; S2-C3-C4-O5 -58°; C3-C4-O5-H16 47°; C3-C4-C6-C7 -71°; C4-C6-C7-C8 173°	1.8
3	C1-S2-C3-C4 68°; S2-C3-C4-O5 -178°; C3-C4-O5-H16 -70°; C3-C4-C6-C7 61°; C4-C6-C7-C8 -159°; hydrogen bond O5-H···O9 2.05 Å	2.6
4	C1-S2-C3-C4 176°; S2-C3-C4-O5 -175°; C3-C4-O5-H16 175°; C3-C4-C6-C7 -180°; C4-C6-C7-C8 172°; hydrogen bond O5-H···O9 2.07 Å	3.8
5	C1-S2-C3-C4 175°; S2-C3-C4-O5 178°; C3-C4-O5-H16 -71°; C3-C4-C6-C7 59°; C4-C6-C7-C8 -154°; hydrogen bond O5-H···O9 2.05 Å	4.1

C#CCNC(=O)NCOC(C)=O

conformer	shape	relative energy (kJ/mol)
1	C2-C3-N4-C5 -179°; C3-N4-C5-O6 10°; N4-C5-N7-C8 -168°; C5-N7-C8-O9 81°; N7-C8-O9-C10 67°	0.0
2	C2-C3-N4-C5 172°; C3-N4-C5-O6 -7°; N4-C5-N7-C8 18°; C5-N7-C8-O9 -115°; N7-C8-O9-C10 84°; hydrogen bond N4-H···O12 1.94 Å	1.2
3	C2-C3-N4-C5 -73°; C3-N4-C5-O6 -160°; N4-C5-N7-C8 170°; C5-N7-C8-O9 -80°; N7-C8-O9-C10 -68°	3.5
4	C2-C3-N4-C5 -176°; C3-N4-C5-O6 -7°; N4-C5-N7-C8 -2°; C5-N7-C8-O9 -69°; N7-C8-O9-C10 -74°	5.6
5	C2-C3-N4-C5 -176°; C3-N4-C5-O6 -7°; N4-C5-N7-C8 5°; C5-N7-C8-O9 -73°; N7-C8-O9-C10 -174°	13.1